Calculated tautomeric equilibria (gas phase, 298.15 K, machine-learned potential, ±1.5 kJ/mol)

tautomer A: tautomer B | ΔH (A to B) (kJ/mol) | ΔG (A to B) (kJ/mol)
- O=C[SiH2]CCC(=O)O: O=C[SiH2]CC=C(O)O | 90 | 92